# Computed conformers (isolated molecules, atoms numbered as in the SMILES, hydrogens last, ±0.1 kcal/mol)

## CC(C)C#Cc1nc(C(=O)c2cccnc2)[nH]c1Cl

conformer	shape	relative energy (kcal/mol)
1	N7-C8-C9-O10 178°; C8-C9-C11-C12 -8°	0.00
2	N7-C8-C9-O10 178°; C8-C9-C11-C12 -8°	0.01
3	N7-C8-C9-O10 -178°; C8-C9-C11-C12 7°	0.04
4	N7-C8-C9-O10 176°; C8-C9-C11-C12 169°	0.30
5	N7-C8-C9-O10 -178°; C8-C9-C11-C12 -172°	0.31

## CC(C)/C(=C\[C@]12CCNC[C@H]1CC2)c1cncc(F)n1

conformer	shape	relative energy (kcal/mol)
1	C1-C2-C4-C5 131°; C4-C5-C6-C7 -78°; C2-C4-C14-C15 139°; C5 on C6 axial; C13 on C6 axial; C12 on C11 axial	0.00
2	C1-C2-C4-C5 -127°; C4-C5-C6-C7 72°; C2-C4-C14-C15 -138°	0.76
3	C1-C2-C4-C5 104°; C4-C5-C6-C7 -70°; C2-C4-C14-C15 -140°	1.01
4	C1-C2-C4-C5 100°; C4-C5-C6-C7 -172°; C2-C4-C14-C15 -136°; C5 on C6 axial; C13 on C6 axial; C12 on C11 axial	2.40